Reaction thermochemistry, computed (gas phase, 298.15 K, machine-learned potential, ±4 kJ/mol)

reaction	type	heat of reaction (kJ/mol)	Gibbs energy of reaction (kJ/mol)
CC + O=Cn1cc(CO)c([N+](=O)[O-])n1 → CC(=O)n1cc(CO)c([N+](=O)[O-])n1 + C	reverse of the exchange of groups with methane	-46.7	-44.2
CC(=O)n1cc(OC2CCC3COCC32)c([N+](=O)[O-])c1 + O → CC(=O)n1ccc(OC2CCC3COCC32)c1 + O[N+](=O)[O-]	reverse of the nitration of the aromatic ring with nitric acid	110.1	104.0